Conformers, calculated (isolated molecules, atoms numbered as in the SMILES, hydrogens last, machine-learned potential, ±0.004 eV)

**CO[C@@H]1C[C@@](C)(Cl)[C@@H](F)[C@H](N)[C@@H]1/C=N/c1cccc(CN)c1**

conformer: shape | ΔE (eV)
1: C1-O2-C3-C4 -78°; C8-C10-N11-H34 61°; C10-C12-C13-N14 -12°; C13-N14-C15-C16 139°; C18-C19-C20-N21 -144°; O2 on C3 equatorial; C6 on C5 equatorial; Cl7 on C5 axial; F9 on C8 equatorial; N11 on C10 equatorial; C13 on C12 axial | 0.000
2: C1-O2-C3-C4 -171°; C8-C10-N11-H34 -175°; C10-C12-C13-N14 123°; C13-N14-C15-C16 49°; C18-C19-C20-N21 41°; O2 on C3 equatorial; C6 on C5 equatorial; Cl7 on C5 axial; F9 on C8 equatorial; N11 on C10 equatorial; C13 on C12 axial | 0.067
3: C1-O2-C3-C4 -75°; C8-C10-N11-H34 -170°; C10-C12-C13-N14 111°; C13-N14-C15-C16 -133°; C18-C19-C20-N21 -89°; O2 on C3 equatorial; C6 on C5 equatorial; Cl7 on C5 axial; F9 on C8 equatorial; N11 on C10 equatorial; C13 on C12 axial | 0.130
4: C1-O2-C3-C4 -96°; C8-C10-N11-H34 -60°; C10-C12-C13-N14 -134°; C13-N14-C15-C16 -44°; C18-C19-C20-N21 44° | 0.200
5: C1-O2-C3-C4 -69°; C8-C10-N11-H34 146°; C10-C12-C13-N14 104°; C13-N14-C15-C16 -46°; C18-C19-C20-N21 89°; O2 on C3 axial; C6 on C5 axial; Cl7 on C5 equatorial; F9 on C8 axial; N11 on C10 axial; C13 on C12 equatorial; hydrogen bond N11-H···O2 2.19 Å | 0.241

**CO[C@@H]1C[C@@](C)(Cl)[C@H](F)[C@@H](N)[C@H]1/C=N\c1cccc(CN)c1**

1: C1-O2-C3-C4 -154°; C8-C10-N11-H34 -175°; C10-C12-C13-N14 -150°; C13-N14-C15-C16 84°; C18-C19-C20-N21 -106°; O2 on C3 axial; C6 on C5 axial; Cl7 on C5 equatorial; F9 on C8 equatorial; N11 on C10 equatorial; C13 on C12 axial | 0.000
2: C1-O2-C3-C4 -153°; C8-C10-N11-H34 -174°; C10-C12-C13-N14 -155°; C13-N14-C15-C16 79°; C18-C19-C20-N21 89°; O2 on C3 axial; C6 on C5 axial; Cl7 on C5 equatorial; F9 on C8 equatorial; N11 on C10 equatorial; C13 on C12 axial | 0.019
3: C1-O2-C3-C4 -77°; C8-C10-N11-H34 -168°; C10-C12-C13-N14 -82°; C13-N14-C15-C16 105°; C18-C19-C20-N21 42°; O2 on C3 equatorial; C6 on C5 equatorial; Cl7 on C5 axial; F9 on C8 axial; N11 on C10 axial; C13 on C12 equatorial | 0.045
4: C1-O2-C3-C4 -74°; C8-C10-N11-H34 -64°; C10-C12-C13-N14 108°; C13-N14-C15-C16 84°; C18-C19-C20-N21 -40°; O2 on C3 axial; C6 on C5 axial; Cl7 on C5 equatorial; F9 on C8 equatorial; N11 on C10 equatorial; C13 on C12 axial | 0.199
5: C1-O2-C3-C4 -81°; C8-C10-N11-H34 63°; C10-C12-C13-N14 -117°; C13-N14-C15-C16 113°; C18-C19-C20-N21 -105° | 0.206

**CO[C@@H]1C[C@@](C)(Cl)c2nc([C@H](C)CCl)c(C=O)cc21**

1: C1-O2-C3-C4 -74°; N9-C10-C11-C12 84°; C10-C11-C13-Cl14 -63°; C10-C15-C16-O17 12° | 0.000
2: C1-O2-C3-C4 -74°; N9-C10-C11-C12 94°; C10-C11-C13-Cl14 -169°; C10-C15-C16-O17 8° | 0.042
3: C1-O2-C3-C4 -153°; N9-C10-C11-C12 55°; C10-C11-C13-Cl14 -64°; C10-C15-C16-O17 175° | 0.059
4: C1-O2-C3-C4 58°; N9-C10-C11-C12 84°; C10-C11-C13-Cl14 -62°; C10-C15-C16-O17 12° | 0.068
5: C1-O2-C3-C4 -79°; N9-C10-C11-C12 84°; C10-C11-C13-Cl14 -63°; C10-C15-C16-O17 13° | 0.082